Calculated interaction energies (gas phase, molecules kept rigid in the shapes that they have in contact, zero with the same shapes far apart, ±0.1 kcal/mol)

C=CN(C)CO and formaldehyde (C=O), H···O

distance (Å): energy (kcal/mol)
1.56: -1.0
1.76: -4.8
1.96: -5.6
2.16: -5.2
2.36: -4.4
2.66: -3.2
2.96: -2.3
3.46: -1.3
3.96: -0.8
4.96: -0.3
5.96: -0.2
7.96: -0.1

hydroxylamine (NO) and ethylene glycol (OCCO), N···H

1.56: -1.6
1.76: -7.5
1.96: -8.7
2.16: -8.1
2.36: -6.8
2.66: -4.9
2.96: -3.4
3.46: -1.8
3.96: -1.0
4.96: -0.4
5.96: -0.1
7.96: 0.0

O=CC(=O)O and bromomethane (CBr), C···Br

2.95: -2.3
3.15: -4.5
3.35: -5.0
3.55: -4.7
3.75: -4.1
4.05: -3.2
4.35: -2.4
4.85: -1.5
5.35: -0.9
6.35: -0.4
7.35: -0.2
9.35: -0.1